# Tautomers (calculated, isolated molecules, 298.15 K, machine-learned potential, ±1 kcal/mol)

tautomer A: tautomer B | ΔH (A to B) (kcal/mol) | ΔG (A to B) (kcal/mol) | B at equilibrium (%)
CC(CP(C)C)c1cc(Oc2cc[nH]c2)c([N+](=O)[O-])c(Cl)c1O: CC(CP(C)C)C1C=C(Oc2cc[nH]c2)C([N+](=O)[O-])=C(Cl)C1=O | 18.6 | 18.4 | <1